Calculated bond strengths (isolated molecules, 298.15 K, ±2 kJ/mol)

O=[N+]([O-])CCCCCCl:

| bond | radicals formed | bond dissociation enthalpy (kJ/mol) |
| --- | --- | --- |
| C-N | O=[N+][O-] + [CH2]CCCCCl | 260.4 |
| C-Cl | [CH2]CCCC[N+](=O)[O-] + chlorine atom, [Cl] | 356.9 |
| C-C | [CH2]CCC[N+](=O)[O-] + [CH2]Cl | 370.4 |
| C-C | [CH2]CC[N+](=O)[O-] + [CH2]CCl | 374.1 |
| C-C | [CH2][N+](=O)[O-] + [CH2]CCCCl | 379.1 |
| C-C | [CH2]C[N+](=O)[O-] + [CH2]CCCl | 380.6 |
| C-H | O=[N+]([O-])[CH]CCCCCl + hydrogen atom, [H] | 402.6 |
| C-H | O=[N+]([O-])CCCC[CH]Cl + hydrogen atom, [H] | 406.5 |
| C-H | O=[N+]([O-])CCC[CH]CCl + hydrogen atom, [H] | 409.8 |
| C-H | O=[N+]([O-])CC[CH]CCCl + hydrogen atom, [H] | 414.6 |
| C-H | O=[N+]([O-])C[CH]CCCCl + hydrogen atom, [H] | 416.8 |

CCC(O)C(=O)OC[N+](=O)[O-]:

| bond | radicals formed | bond dissociation enthalpy (kJ/mol) |
| --- | --- | --- |
| C-N | [CH2]OC(=O)C(O)CC + O=[N+][O-] | 244.7 |
| C-C | ethyl radical, [CH2]C + O=C([CH]O)OC[N+](=O)[O-] | 315.2 |
| C-H | CC[C](O)C(=O)OC[N+](=O)[O-] + hydrogen atom, [H] | 341.9 |
| C-O | CC[CH]C(=O)OC[N+](=O)[O-] + hydroxyl radical, [OH] | 372.5 |
| C-O | CCC(O)C([O])=O + [CH2][N+](=O)[O-] | 373.3 |
| C-C | methyl radical, [CH3] + [CH2]C(O)C(=O)OC[N+](=O)[O-] | 383.8 |
| C-C | CC[CH]O + O=[C]OC[N+](=O)[O-] | 393.5 |
| C-O | CCC(O)[C]=O + [O]C[N+](=O)[O-] | 417.4 |
| C-H | C[CH]C(O)C(=O)OC[N+](=O)[O-] + hydrogen atom, [H] | 418.2 |
| C-H | CCC(O)C(=O)O[CH][N+](=O)[O-] + hydrogen atom, [H] | 419.7 |
| C-H | [CH2]CC(O)C(=O)OC[N+](=O)[O-] + hydrogen atom, [H] | 425.7 |
| O-H | CCC([O])C(=O)OC[N+](=O)[O-] + hydrogen atom, [H] | 458.4 |